Calculated bond dissociation enthalpy by substituent (isolated molecules, 298.15 K, from a machine-learned potential, ±2 kJ/mol):

substituent: molecule; product; bond dissociation enthalpy (kJ/mol)
H: CNC(=O)NCc1ccccc1; C[N]C(=O)NCc1ccccc1 + [H]; 424
mercapto: O=C(NCS)NCc1ccccc1; O=C([N]CS)NCc1ccccc1 + [H]; 424
methylthio: CSCNC(=O)NCc1ccccc1; CSC[N]C(=O)NCc1ccccc1 + [H]; 424
phenyl: O=C(NCc1ccccc1)NCc1ccccc1; O=C([N]Cc1ccccc1)NCc1ccccc1 + [H]; 425
ethyl: CCCNC(=O)NCc1ccccc1; CCC[N]C(=O)NCc1ccccc1 + [H]; 425
hydroxymethyl: O=C(NCCO)NCc1ccccc1; O=C([N]CCO)NCc1ccccc1 + [H]; 426
methyl: CCNC(=O)NCc1ccccc1; CC[N]C(=O)NCc1ccccc1 + [H]; 427
ethynyl: C#CCNC(=O)NCc1ccccc1; C#CC[N]C(=O)NCc1ccccc1 + [H]; 427
cyclopropyl: O=C(NCc1ccccc1)NCC1CC1; O=C([N]CC1CC1)NCc1ccccc1 + [H]; 428
vinyl: C=CCNC(=O)NCc1ccccc1; C=CC[N]C(=O)NCc1ccccc1 + [H]; 428
cyano: N#CCNC(=O)NCc1ccccc1; N#CC[N]C(=O)NCc1ccccc1 + [H]; 428
carbamoyl: NC(=O)CNC(=O)NCc1ccccc1; NC(=O)C[N]C(=O)NCc1ccccc1 + [H]; 430
tert-butyl: CC(C)(C)CNC(=O)NCc1ccccc1; CC(C)(C)C[N]C(=O)NCc1ccccc1 + [H]; 430
trifluoromethyl: O=C(NCc1ccccc1)NCC(F)(F)F; O=C([N]CC(F)(F)F)NCc1ccccc1 + [H]; 430
isopropyl: CC(C)CNC(=O)NCc1ccccc1; CC(C)C[N]C(=O)NCc1ccccc1 + [H]; 430
aminomethyl: NCCNC(=O)NCc1ccccc1; NCC[N]C(=O)NCc1ccccc1 + [H]; 431
amino: NCNC(=O)NCc1ccccc1; NC[N]C(=O)NCc1ccccc1 + [H]; 431
carboxy: O=C(O)CNC(=O)NCc1ccccc1; O=C(O)C[N]C(=O)NCc1ccccc1 + [H]; 432
methoxycarbonyl: COC(=O)CNC(=O)NCc1ccccc1; COC(=O)C[N]C(=O)NCc1ccccc1 + [H]; 432
dimethylamino: CN(C)CNC(=O)NCc1ccccc1; CN(C)C[N]C(=O)NCc1ccccc1 + [H]; 433
bromo: O=C(NCBr)NCc1ccccc1; O=C([N]CBr)NCc1ccccc1 + [H]; 434
methoxy: COCNC(=O)NCc1ccccc1; COC[N]C(=O)NCc1ccccc1 + [H]; 435
acetyl: CC(=O)CNC(=O)NCc1ccccc1; CC(=O)C[N]C(=O)NCc1ccccc1 + [H]; 436
hydroxy: O=C(NCO)NCc1ccccc1; O=C([N]CO)NCc1ccccc1 + [H]; 436
formyl: O=CCNC(=O)NCc1ccccc1; O=CC[N]C(=O)NCc1ccccc1 + [H]; 436
fluoro: O=C(NCF)NCc1ccccc1; O=C([N]CF)NCc1ccccc1 + [H]; 437
chloro: O=C(NCCl)NCc1ccccc1; O=C([N]CCl)NCc1ccccc1 + [H]; 438
methylsulfonyl: CS(=O)(=O)CNC(=O)NCc1ccccc1; CS(=O)(=O)C[N]C(=O)NCc1ccccc1 + [H]; 440
acetoxy: CC(=O)OCNC(=O)NCc1ccccc1; CC(=O)OC[N]C(=O)NCc1ccccc1 + [H]; 446
acetamido: CC(=O)NCNC(=O)NCc1ccccc1; CC(=O)NC[N]C(=O)NCc1ccccc1 + [H]; 446
nitro: O=C(NCc1ccccc1)NC[N+](=O)[O-]; O=C([N]C[N+](=O)[O-])NCc1ccccc1 + [H]; 448

vinyl: C=CCNS(=O)(=O)CC(N)=O; C=C[CH]NS(=O)(=O)CC(N)=O + [H]; 341
formyl: NC(=O)CS(=O)(=O)NCC=O; NC(=O)CS(=O)(=O)N[CH]C=O + [H]; 344
acetyl: CC(=O)CNS(=O)(=O)CC(N)=O; CC(=O)[CH]NS(=O)(=O)CC(N)=O + [H]; 353
ethynyl: C#CCNS(=O)(=O)CC(N)=O; C#C[CH]NS(=O)(=O)CC(N)=O + [H]; 355
phenyl: NC(=O)CS(=O)(=O)NCc1ccccc1; NC(=O)CS(=O)(=O)N[CH]c1ccccc1 + [H]; 357
methoxycarbonyl: COC(=O)CNS(=O)(=O)CC(N)=O; COC(=O)[CH]NS(=O)(=O)CC(N)=O + [H]; 365
carboxy: NC(=O)CS(=O)(=O)NCC(=O)O; NC(=O)CS(=O)(=O)N[CH]C(=O)O + [H]; 365
cyano: N#CCNS(=O)(=O)CC(N)=O; N#C[CH]NS(=O)(=O)CC(N)=O + [H]; 370
carbamoyl: NC(=O)CNS(=O)(=O)CC(N)=O; NC(=O)[CH]NS(=O)(=O)CC(N)=O + [H]; 372
nitro: NC(=O)CS(=O)(=O)NC[N+](=O)[O-]; NC(=O)CS(=O)(=O)N[CH][N+](=O)[O-] + [H]; 379
amino: NCNS(=O)(=O)CC(N)=O; N[CH]NS(=O)(=O)CC(N)=O + [H]; 382
mercapto: NC(=O)CS(=O)(=O)NCS; NC(=O)CS(=O)(=O)N[CH]S + [H]; 383
methylthio: CSCNS(=O)(=O)CC(N)=O; CS[CH]NS(=O)(=O)CC(N)=O + [H]; 384
dimethylamino: CN(C)CNS(=O)(=O)CC(N)=O; CN(C)[CH]NS(=O)(=O)CC(N)=O + [H]; 386
methylsulfonyl: CS(=O)(=O)CNS(=O)(=O)CC(N)=O; CS(=O)(=O)[CH]NS(=O)(=O)CC(N)=O + [H]; 392
aminomethyl: NCCNS(=O)(=O)CC(N)=O; NC[CH]NS(=O)(=O)CC(N)=O + [H]; 394
cyclopropyl: NC(=O)CS(=O)(=O)NCC1CC1; NC(=O)CS(=O)(=O)N[CH]C1CC1 + [H]; 395
benzyl: NC(=O)CS(=O)(=O)NCCc1ccccc1; NC(=O)CS(=O)(=O)N[CH]Cc1ccccc1 + [H]; 395
methyl: CCNS(=O)(=O)CC(N)=O; C[CH]NS(=O)(=O)CC(N)=O + [H]; 395
acetamido: CC(=O)NCNS(=O)(=O)CC(N)=O; CC(=O)N[CH]NS(=O)(=O)CC(N)=O + [H]; 396
hydroxy: NC(=O)CS(=O)(=O)NCO; NC(=O)CS(=O)(=O)N[CH]O + [H]; 396
ethyl: CCCNS(=O)(=O)CC(N)=O; CC[CH]NS(=O)(=O)CC(N)=O + [H]; 397
hydroxymethyl: NC(=O)CS(=O)(=O)NCCO; NC(=O)CS(=O)(=O)N[CH]CO + [H]; 398
isopropyl: CC(C)CNS(=O)(=O)CC(N)=O; CC(C)[CH]NS(=O)(=O)CC(N)=O + [H]; 399
tert-butyl: CC(C)(C)CNS(=O)(=O)CC(N)=O; CC(C)(C)[CH]NS(=O)(=O)CC(N)=O + [H]; 400
H: CNS(=O)(=O)CC(N)=O; [CH2]NS(=O)(=O)CC(N)=O + [H]; 403
trifluoromethyl: NC(=O)CS(=O)(=O)NCC(F)(F)F; NC(=O)CS(=O)(=O)N[CH]C(F)(F)F + [H]; 404
methoxy: COCNS(=O)(=O)CC(N)=O; CO[CH]NS(=O)(=O)CC(N)=O + [H]; 406
bromo: NC(=O)CS(=O)(=O)NCBr; NC(=O)CS(=O)(=O)N[CH]Br + [H]; 407
chloro: NC(=O)CS(=O)(=O)NCCl; NC(=O)CS(=O)(=O)N[CH]Cl + [H]; 410
acetoxy: CC(=O)OCNS(=O)(=O)CC(N)=O; CC(=O)O[CH]NS(=O)(=O)CC(N)=O + [H]; 415
fluoro: NC(=O)CS(=O)(=O)NCF; NC(=O)CS(=O)(=O)N[CH]F + [H]; 424

methylthio: CSCNC(=O)NCC=O; CSC[N]C(=O)NCC=O + [H]; 423
H: CNC(=O)NCC=O; C[N]C(=O)NCC=O + [H]; 426
isopropyl: CC(C)CNC(=O)NCC=O; CC(C)C[N]C(=O)NCC=O + [H]; 427
amino: NCNC(=O)NCC=O; NC[N]C(=O)NCC=O + [H]; 428
methyl: CCNC(=O)NCC=O; CC[N]C(=O)NCC=O + [H]; 428
tert-butyl: CC(C)(C)CNC(=O)NCC=O; CC(C)(C)C[N]C(=O)NCC=O + [H]; 428
mercapto: O=CCNC(=O)NCS; O=CCNC(=O)[N]CS + [H]; 429
ethyl: CCCNC(=O)NCC=O; CCC[N]C(=O)NCC=O + [H]; 430
phenyl: O=CCNC(=O)NCc1ccccc1; O=CCNC(=O)[N]Cc1ccccc1 + [H]; 430
vinyl: C=CCNC(=O)NCC=O; C=CC[N]C(=O)NCC=O + [H]; 431
cyclopropyl: O=CCNC(=O)NCC1CC1; O=CCNC(=O)[N]CC1CC1 + [H]; 431
ethynyl: C#CCNC(=O)NCC=O; C#CC[N]C(=O)NCC=O + [H]; 431
hydroxymethyl: O=CCNC(=O)NCCO; O=CCNC(=O)[N]CCO + [H]; 432
benzyl: O=CCNC(=O)NCCc1ccccc1; O=CCNC(=O)[N]CCc1ccccc1 + [H]; 432
carbamoyl: NC(=O)CNC(=O)NCC=O; NC(=O)C[N]C(=O)NCC=O + [H]; 432
cyano: N#CCNC(=O)NCC=O; N#CC[N]C(=O)NCC=O + [H]; 432
trifluoromethyl: O=CCNC(=O)NCC(F)(F)F; O=CCNC(=O)[N]CC(F)(F)F + [H]; 434
carboxy: O=CCNC(=O)NCC(=O)O; O=CCNC(=O)[N]CC(=O)O + [H]; 435
bromo: O=CCNC(=O)NCBr; O=CCNC(=O)[N]CBr + [H]; 437
methoxycarbonyl: COC(=O)CNC(=O)NCC=O; COC(=O)C[N]C(=O)NCC=O + [H]; 437
acetyl: CC(=O)CNC(=O)NCC=O; CC(=O)C[N]C(=O)NCC=O + [H]; 438
methoxy: COCNC(=O)NCC=O; COC[N]C(=O)NCC=O + [H]; 438
formyl: O=CCNC(=O)NCC=O; O=CC[N]C(=O)NCC=O + [H]; 439
hydroxy: O=CCNC(=O)NCO; O=CCNC(=O)[N]CO + [H]; 439
dimethylamino: CN(C)CNC(=O)NCC=O; CN(C)C[N]C(=O)NCC=O + [H]; 440
fluoro: O=CCNC(=O)NCF; O=CCNC(=O)[N]CF + [H]; 441
aminomethyl: NCCNC(=O)NCC=O; NCC[N]C(=O)NCC=O + [H]; 442
methylsulfonyl: CS(=O)(=O)CNC(=O)NCC=O; CS(=O)(=O)C[N]C(=O)NCC=O + [H]; 444
chloro: O=CCNC(=O)NCCl; O=CCNC(=O)[N]CCl + [H]; 444
acetoxy: CC(=O)OCNC(=O)NCC=O; CC(=O)OC[N]C(=O)NCC=O + [H]; 446
acetamido: CC(=O)NCNC(=O)NCC=O; CC(=O)NC[N]C(=O)NCC=O + [H]; 448
nitro: O=CCNC(=O)NC[N+](=O)[O-]; O=CCNC(=O)[N]C[N+](=O)[O-] + [H]; 451